# Conformers (computed, isolated molecules, atoms numbered as in the SMILES, hydrogens last, from a machine-learned potential, ±0.1 kcal/mol)

## C=CO[C@@H](C=C)Oc1ccccc1

{"conformer": "1", "shape": "C1-C2-O3-C4 178°; C2-O3-C4-C5 -62°; O3-C4-C5-C6 135°; O3-C4-O7-C8 74°; C4-O7-C8-C9 166°", "relative_energy_kcal_per_mol": 0.00}
{"conformer": "2", "shape": "C1-C2-O3-C4 179°; C2-O3-C4-C5 -68°; O3-C4-C5-C6 -15°; O3-C4-O7-C8 72°; C4-O7-C8-C9 168°", "relative_energy_kcal_per_mol": 0.19}
{"conformer": "3", "shape": "C1-C2-O3-C4 5°; C2-O3-C4-C5 165°; O3-C4-C5-C6 126°; O3-C4-O7-C8 143°; C4-O7-C8-C9 -155°", "relative_energy_kcal_per_mol": 0.48}
{"conformer": "4", "shape": "C1-C2-O3-C4 -14°; C2-O3-C4-C5 92°; O3-C4-C5-C6 -5°; O3-C4-O7-C8 75°; C4-O7-C8-C9 174°", "relative_energy_kcal_per_mol": 0.66}

## C=CO[C@@H](C=C)c1ccc(C#N)cc1

{"conformer": "1", "shape": "C1-C2-O3-C4 4°; C2-O3-C4-C5 162°; O3-C4-C5-C6 129°; O3-C4-C7-C8 -34°", "relative_energy_kcal_per_mol": 0.00}
{"conformer": "2", "shape": "C1-C2-O3-C4 2°; C2-O3-C4-C5 165°; O3-C4-C5-C6 0°; O3-C4-C7-C8 143°", "relative_energy_kcal_per_mol": 0.17}
{"conformer": "3", "shape": "C1-C2-O3-C4 -1°; C2-O3-C4-C5 77°; O3-C4-C5-C6 -132°; O3-C4-C7-C8 171°", "relative_energy_kcal_per_mol": 0.73}
{"conformer": "4", "shape": "C1-C2-O3-C4 -2°; C2-O3-C4-C5 80°; O3-C4-C5-C6 131°; O3-C4-C7-C8 142°", "relative_energy_kcal_per_mol": 1.38}
{"conformer": "5", "shape": "C1-C2-O3-C4 163°; C2-O3-C4-C5 166°; O3-C4-C5-C6 131°; O3-C4-C7-C8 146°", "relative_energy_kcal_per_mol": 1.40}

## C=CO[C@@H](C=C)c1ccc(C(F)(F)F)cc1

{"conformer": "1", "shape": "C1-C2-O3-C4 3°; C2-O3-C4-C5 162°; O3-C4-C5-C6 130°; O3-C4-C7-C8 147°; C9-C10-C11-F12 87°", "relative_energy_kcal_per_mol": 0.00}
{"conformer": "2", "shape": "C1-C2-O3-C4 3°; C2-O3-C4-C5 165°; O3-C4-C5-C6 -124°; O3-C4-C7-C8 -30°; C9-C10-C11-F12 -90°", "relative_energy_kcal_per_mol": 0.17}
{"conformer": "3", "shape": "C1-C2-O3-C4 -2°; C2-O3-C4-C5 77°; O3-C4-C5-C6 -133°; O3-C4-C7-C8 151°; C9-C10-C11-F12 30°", "relative_energy_kcal_per_mol": 0.95}
{"conformer": "4", "shape": "C1-C2-O3-C4 171°; C2-O3-C4-C5 167°; O3-C4-C5-C6 131°; O3-C4-C7-C8 -35°; C9-C10-C11-F12 96°", "relative_energy_kcal_per_mol": 1.36}
{"conformer": "5", "shape": "C1-C2-O3-C4 -2°; C2-O3-C4-C5 80°; O3-C4-C5-C6 131°; O3-C4-C7-C8 143°; C9-C10-C11-F12 152°", "relative_energy_kcal_per_mol": 1.38}

## C=CO[C@@H](C=C)c1ccc([N+](=O)[O-])cc1

{"conformer": "1", "shape": "C1-C2-O3-C4 3°; C2-O3-C4-C5 162°; O3-C4-C5-C6 129°; O3-C4-C7-C8 147°; C9-C10-N11-O12 179°", "relative_energy_kcal_per_mol": 0.00}
{"conformer": "2", "shape": "C1-C2-O3-C4 3°; C2-O3-C4-C5 166°; O3-C4-C5-C6 -125°; O3-C4-C7-C8 -31°; C9-C10-N11-O12 179°", "relative_energy_kcal_per_mol": 0.09}
{"conformer": "3", "shape": "C1-C2-O3-C4 -2°; C2-O3-C4-C5 77°; O3-C4-C5-C6 -133°; O3-C4-C7-C8 170°; C9-C10-N11-O12 -180°", "relative_energy_kcal_per_mol": 0.71}
{"conformer": "4", "shape": "C1-C2-O3-C4 -2°; C2-O3-C4-C5 80°; O3-C4-C5-C6 131°; O3-C4-C7-C8 142°; C9-C10-N11-O12 180°", "relative_energy_kcal_per_mol": 1.37}

## C=CO[C@@H](C=C)c1ccccc1

{"conformer": "1", "shape": "C1-C2-O3-C4 3°; C2-O3-C4-C5 162°; O3-C4-C5-C6 130°; O3-C4-C7-C8 147°", "relative_energy_kcal_per_mol": 0.00}
{"conformer": "2", "shape": "C1-C2-O3-C4 3°; C2-O3-C4-C5 165°; O3-C4-C5-C6 0°; O3-C4-C7-C8 143°", "relative_energy_kcal_per_mol": 0.18}
{"conformer": "3", "shape": "C1-C2-O3-C4 -1°; C2-O3-C4-C5 78°; O3-C4-C5-C6 -131°; O3-C4-C7-C8 150°", "relative_energy_kcal_per_mol": 1.06}
{"conformer": "4", "shape": "C1-C2-O3-C4 -171°; C2-O3-C4-C5 172°; O3-C4-C5-C6 1°; O3-C4-C7-C8 136°", "relative_energy_kcal_per_mol": 1.44}
{"conformer": "5", "shape": "C1-C2-O3-C4 174°; C2-O3-C4-C5 172°; O3-C4-C5-C6 -124°; O3-C4-C7-C8 148°", "relative_energy_kcal_per_mol": 1.58}

## C=CO[C@@H](Cl)C=C

{"conformer": "1", "shape": "C1-C2-O3-C4 -5°; C2-O3-C4-Cl5 77°; O3-C4-C6-C7 128°", "relative_energy_kcal_per_mol": 0.00}
{"conformer": "2", "shape": "C1-C2-O3-C4 -173°; C2-O3-C4-Cl5 72°; O3-C4-C6-C7 2°", "relative_energy_kcal_per_mol": 0.72}
{"conformer": "3", "shape": "C1-C2-O3-C4 -176°; C2-O3-C4-Cl5 70°; O3-C4-C6-C7 130°", "relative_energy_kcal_per_mol": 0.76}
{"conformer": "4", "shape": "C1-C2-O3-C4 -174°; C2-O3-C4-Cl5 -60°; O3-C4-C6-C7 12°", "relative_energy_kcal_per_mol": 1.64}
{"conformer": "5", "shape": "C1-C2-O3-C4 -161°; C2-O3-C4-Cl5 -66°; O3-C4-C6-C7 119°", "relative_energy_kcal_per_mol": 2.03}

14
C=CO[C@@H](Cl)C=C conformer 1, 0.00 kcal/mol
C -0.6025 0.8760 2.2652
C 0.6132 0.5885 1.8085
O 0.9796 0.3037 0.5227
C -0.0276 0.1941 -0.4250
Cl -0.6295 1.8365 -0.9059
C 0.5242 -0.4796 -1.6287
C -0.0615 -1.5407 -2.1754
H -1.4743 0.9650 1.6375
H -0.7143 1.0566 3.3219
H 1.4805 0.5470 2.4488
H -0.8955 -0.3260 -0.0221
H 1.4291 -0.0480 -2.0348
H 0.3472 -2.0156 -3.0543
H -0.9686 -1.9574 -1.7585

14
C=CO[C@@H](Cl)C=C conformer 2, 0.72 kcal/mol
C 0.0376 2.7445 0.3282
C 0.3019 1.6383 -0.3537
O -0.0031 0.4039 0.1573
C 0.4508 -0.6690 -0.5812
Cl 2.2606 -0.8281 -0.4421
C -0.1716 -1.9372 -0.1112
C -1.0708 -1.9998 0.8662
H -0.3999 2.7045 1.3138
H 0.2671 3.7012 -0.1103
H 0.7566 1.6364 -1.3362
H 0.2942 -0.5092 -1.6484
H 0.1642 -2.8252 -0.6287
H -1.3964 -1.1112 1.3844
H -1.4912 -2.9489 1.1619

14
C=CO[C@@H](Cl)C=C conformer 3, 0.76 kcal/mol
C -1.0564 -2.6915 0.7539
C -0.9955 -1.5188 0.1372
O -0.0723 -0.5743 0.5054
C -0.1759 0.6420 -0.1502
Cl -1.6690 1.5243 0.3988
C 1.0192 1.4639 0.1668
C 1.7418 2.0574 -0.7784
H -0.3962 -2.9271 1.5744
H -1.7796 -3.4212 0.4304
H -1.6493 -1.2375 -0.6786
H -0.3147 0.5114 -1.2229
H 1.2602 1.5516 1.2176
H 2.6043 2.6569 -0.5300
H 1.4832 1.9629 -1.8245

14
C=CO[C@@H](Cl)C=C conformer 4, 1.64 kcal/mol
C -0.2791 2.4708 -0.1983
C -0.2648 1.1809 -0.5091
O -1.0806 0.2946 0.1493
C -0.9126 -1.0493 -0.1454
Cl -1.2172 -1.3857 -1.9052
C 0.4191 -1.6240 0.2238
C 1.3035 -0.9947 0.9930
H -0.9186 2.8547 0.5816
H 0.3531 3.1499 -0.7454
H 0.3541 0.7594 -1.2880
H -1.7205 -1.5644 0.3646
H 0.6091 -2.6212 -0.1499
H 1.1181 -0.0010 1.3736
H 2.2365 -1.4702 1.2552